Computed vibrations of CC#Cc1ccc(C(=O)O)o1, C8H6O3 (gas phase, harmonic):

Vibrational wavenumbers, cm⁻¹: 2, 61, 67, 101, 169, 177, 277, 304, 376, 433, 458, 502, 560, 579, 635, 680, 704, 774, 823, 898, 921, 972, 1034, 1044, 1054, 1055, 1141, 1228, 1257, 1289, 1392, 1407, 1419, 1488, 1490, 1563, 1629, 1795, 2310, 3051, 3126, 3131, 3270, 3282, 3777
Zero-point energy: 321 kJ/mol
Entropy at 298.15 K (vibrations below 60 cm^-1 counted as 60): 428.8 J/(mol K)
Rotational constants (GHz): 3.092, 0.516, 0.443